Geometry and vibrations, computed (gas phase, Å, at the energy minimum):

**O[C@H](c1cc2nnsc2c(Cl)c1OC(F)(F)F)[C@H]1CCCCN1, C13H13ClF3N3O2S**

Frequencies (harmonic, cm-1): 32, 36, 45, 52, 57, 71, 120, 128, 129, 158, 180, 184, 221, 240, 259, 270, 306, 315, 327, 372, 398, 431, 443, 446, 461, 492, 502, 531, 547, 552, 579, 590, 600, 615, 617, 666, 677, 715, 726, 777, 823, 828, 840, 856, 864, 901, 913, 931, 944, 957, 962, 982, 1070, 1079, 1085, 1104, 1123, 1141, 1158, 1165, 1175, 1214, 1222, 1243, 1248, 1260, 1280, 1287, 1298, 1312, 1330, 1341, 1356, 1372, 1381, 1387, 1392, 1396, 1402, 1436, 1456, 1468, 1479, 1492, 1496, 1500, 1508, 1583, 1647, 3007, 3019, 3025, 3028, 3034, 3037, 3079, 3082, 3088, 3097, 3218, 3458, 3693
Zero-point energy: 690 kJ/mol
Entropy at 298.15 K (vibrations below 60 cm^-1 counted as 60): 616.0 J/(mol K)
Rotational constants (GHz): 0.306, 0.169, 0.127

36
O[C@H](c1cc2nnsc2c(Cl)c1OC(F)(F)F)[C@H]1CCCCN1 C13H13ClF3N3O2S
C 3.3699 0.3206 -0.8303
C 1.1434 -0.5593 -0.9271
C -1.1082 0.6731 0.7805
C -1.6082 1.2125 2.1193
N -1.4121 -1.6545 1.6060
S 4.6472 1.7659 -2.4541
C -1.1407 0.7511 -2.9867
H 0.3608 -0.6081 1.6692
C 3.2040 0.9444 -2.0744
H 0.0004 -2.9580 0.7526
N 5.3789 1.2559 -0.9829
H -0.3828 1.3597 0.3394
F -1.4560 0.9734 -4.2501
C 0.9910 0.0597 -2.1838
H -0.7502 1.3877 2.7750
O -0.1613 -0.1839 -2.9169
C -1.9010 -1.1563 2.8938
F -0.8006 1.9009 -2.4192
H -2.1012 2.1745 1.9792
N 4.6171 0.5357 -0.2716
H -2.8474 0.5703 3.7759
H -1.9456 0.5895 0.0821
Cl 1.8176 1.5175 -4.3175
C -2.5536 0.2178 2.7859
C 0.0395 -1.3676 -0.2917
C 2.0056 0.8017 -2.7708
H -2.2098 -1.7716 0.9862
H -1.0435 -1.1066 3.5692
H -2.5945 -1.8890 3.3046
O 0.5703 -2.6371 0.0388
H -3.4680 0.1300 2.1915
H -0.7868 -1.4755 -1.0017
C -0.4880 -0.7031 0.9817
H 2.5047 -0.9381 0.6845
F -2.2388 0.3027 -2.3777
C 2.3480 -0.4363 -0.2587

**O[C@H](c1ccc(/C=C/c2ccn[nH]2)[nH]1)c1cnnc2cnncc12, C16H13N7O**

Frequencies (harmonic, cm-1): 5, 12, 25, 45, 59, 68, 102, 109, 131, 166, 171, 186, 244, 256, 282, 299, 332, 344, 362, 409, 424, 441, 468, 481, 490, 505, 519, 554, 576, 646, 664, 670, 682, 693, 705, 711, 773, 785, 789, 796, 823, 837, 840, 849, 867, 894, 915, 921, 933, 936, 963, 964, 968, 1004, 1015, 1041, 1044, 1058, 1059, 1096, 1115, 1132, 1162, 1199, 1222, 1240, 1261, 1272, 1284, 1299, 1309, 1311, 1317, 1331, 1342, 1344, 1371, 1375, 1407, 1445, 1455, 1466, 1476, 1498, 1498, 1523, 1561, 1586, 1625, 1626, 1638, 1700, 3017, 3159, 3167, 3185, 3193, 3235, 3242, 3257, 3257, 3273, 3657, 3688, 3835
Zero-point energy: 733 kJ/mol
Entropy at 298.15 K (vibrations below 60 cm^-1 counted as 60): 607.9 J/(mol K)
Rotational constants (GHz): 0.356, 0.121, 0.111

37
O[C@H](c1ccc(/C=C/c2ccn[nH]2)[nH]1)c1cnnc2cnncc12 C16H13N7O
C 1.0506 -2.6275 0.5983
H 1.8768 1.2962 -0.3773
H -4.9015 1.4515 -2.2573
H 5.0854 -0.5253 -1.5221
H 5.7792 3.1871 -2.9053
C -0.5941 -1.3784 1.4896
H -0.8158 -0.8372 3.8937
C -3.7537 0.9581 -0.4880
O -1.4261 -0.2407 3.4539
H 0.2756 0.4486 0.8988
C -3.2633 -1.3779 -0.4305
C 5.2432 2.3888 -2.4230
H 3.1975 -1.4609 -0.6787
C -2.4997 0.2069 1.4012
H -2.8087 -2.2523 0.0164
C -2.5417 1.5289 1.7814
C 3.9765 2.4208 -1.8132
N 5.7909 1.1799 -2.3562
C 2.6294 0.5693 -0.6593
C -4.4196 0.6549 -1.7058
N 4.8763 0.4365 -1.7098
N -4.4920 -0.5458 -2.2137
N -3.1378 2.5203 1.0621
N 0.3228 -0.5546 0.8908
C 3.7646 1.1309 -1.3586
C -3.1481 -0.0996 0.1890
C 2.4588 -0.7324 -0.3659
H -2.4669 -1.6782 2.3866
C 1.3367 -1.2984 0.3437
C -0.1672 -2.6766 1.3191
H -0.6818 -3.5551 1.6703
C -1.7820 -0.8412 2.2148
N -3.7376 2.2479 -0.0590
N -3.8950 -1.5898 -1.5546
H 1.6539 -3.4617 0.2842
H -2.0880 1.8540 2.7041
H 3.3025 3.2530 -1.7196

**O[C@H](c1ccc(/C=C\c2ccn[nH]2)[nH]1)c1cnnc2cnncc12, C16H13N7O**

Frequencies (harmonic, cm-1): 23, 28, 46, 60, 65, 80, 104, 126, 133, 163, 176, 199, 230, 284, 298, 303, 320, 336, 402, 415, 437, 469, 505, 535, 535, 550, 573, 588, 618, 628, 647, 664, 668, 682, 699, 702, 745, 769, 786, 807, 810, 834, 849, 858, 875, 902, 922, 924, 935, 943, 946, 967, 982, 996, 1009, 1035, 1055, 1058, 1079, 1090, 1128, 1131, 1163, 1181, 1200, 1238, 1243, 1267, 1285, 1288, 1295, 1305, 1312, 1342, 1343, 1371, 1380, 1405, 1406, 1436, 1451, 1456, 1480, 1483, 1500, 1523, 1564, 1585, 1622, 1630, 1641, 1684, 2993, 3170, 3182, 3187, 3191, 3196, 3246, 3247, 3270, 3272, 3595, 3651, 3829
Zero-point energy: 735 kJ/mol
Entropy at 298.15 K (vibrations below 60 cm^-1 counted as 60): 594.2 J/(mol K)
Rotational constants (GHz): 0.334, 0.265, 0.207

37
O[C@H](c1ccc(/C=C\c2ccn[nH]2)[nH]1)c1cnnc2cnncc12 C16H13N7O
C -1.3924 -1.3609 0.5506
H -0.6599 -3.2496 1.2539
H 0.9897 -0.1362 0.6435
H 1.1235 1.5740 -1.9845
O -2.7291 -0.2453 2.2331
H -3.2915 -1.0136 2.3582
C 1.9166 -1.3779 -1.8146
H -1.0975 -1.4437 2.6462
N 0.6272 0.5785 1.2546
C -0.5279 0.4976 1.9779
C -2.0630 -0.7859 -3.0192
C 3.1549 1.6373 -0.1196
H -1.4749 1.8803 3.3755
H 3.6068 -1.3599 -0.3423
H 2.9621 3.0511 1.4015
C -0.6530 1.6498 2.7219
H -2.2506 1.2983 0.0927
C 0.4800 2.4478 2.4383
N -0.9507 -3.3423 -0.7772
C -1.7145 -1.4495 -1.8114
H -2.0221 -1.3314 -3.9525
C -0.9850 -2.6665 0.4019
C 1.2634 1.7687 1.5219
C -2.1789 0.6558 -0.7749
N -2.4173 0.4672 -3.0790
H 0.7042 3.4213 2.8403
H 1.7691 -2.4040 -2.1073
C 2.8558 -0.8409 -0.9106
C 2.5117 2.1895 0.9249
N 1.5772 0.7038 -1.7659
C -1.4231 -0.7001 1.9093
C -1.7747 -0.7049 -0.6347
N -1.3190 -2.7473 -1.8751
H 4.1104 2.0433 -0.4227
N -2.4701 1.2082 -1.9223
C 2.6040 0.5193 -0.8991
N 1.1389 -0.4317 -2.3333

**O[C@H](c1ccc2c(c1)CCC2)c1cncnn1, C13H13N3O**

Frequencies (harmonic, cm-1): 23, 25, 44, 119, 154, 171, 175, 221, 259, 298, 337, 380, 401, 424, 430, 477, 481, 538, 591, 608, 630, 644, 712, 732, 759, 779, 810, 832, 863, 876, 889, 916, 928, 938, 958, 964, 1004, 1021, 1038, 1066, 1080, 1114, 1117, 1150, 1159, 1166, 1191, 1215, 1218, 1244, 1255, 1262, 1276, 1298, 1308, 1324, 1344, 1351, 1376, 1403, 1441, 1450, 1466, 1487, 1488, 1509, 1526, 1566, 1614, 1632, 1664, 2988, 3030, 3032, 3054, 3096, 3098, 3117, 3165, 3177, 3178, 3187, 3213, 3698
Zero-point energy: 635 kJ/mol
Entropy at 298.15 K (vibrations below 60 cm^-1 counted as 60): 486.7 J/(mol K)
Rotational constants (GHz): 0.956, 0.266, 0.254

30
O[C@H](c1ccc2c(c1)CCC2)c1cncnn1 C13H13N3O
C 1.9484 2.1917 -0.4489
H -3.8320 -1.9887 -0.5359
C -2.1474 -0.6710 -0.4355
H -0.0602 -3.1212 -0.9292
H 2.3067 0.6526 2.8812
H 5.0554 2.1580 -1.2879
C -0.1753 0.6384 1.0195
C -1.0211 -2.7672 -0.5592
C 4.1695 2.0163 -0.6863
C 2.0958 1.6244 0.8269
C 0.9239 1.3688 1.7553
N 4.3649 1.4803 0.5062
O 1.3393 0.6438 2.8841
N 3.2895 1.2875 1.2786
C -2.1042 -2.7140 -1.6507
H 0.5347 2.3473 2.0638
N 2.9957 2.3975 -1.2205
C 0.0079 -0.6991 0.6605
H 0.9723 2.4651 -0.8301
H -2.6063 -3.6677 -1.7987
C -0.9783 -1.3434 -0.0668
H -3.5633 -1.1047 -2.0332
H -3.2431 1.1792 -0.3466
H 0.9128 -1.2132 0.9599
C -3.0592 -1.5944 -1.2014
H -1.3236 -3.4311 0.2549
H -1.4793 2.3364 0.9512
H -1.6418 -2.4268 -2.5957
C -1.3430 1.3030 0.6572
C -2.3387 0.6523 -0.0727

**O[C@H](c1ccc2c(n1)CCCC2)[C@]12CCCSC[C@H]1CCC2, C19H27NOS**

Frequencies (harmonic, cm-1): 22, 35, 46, 61, 96, 122, 139, 150, 167, 183, 188, 229, 248, 260, 304, 306, 310, 338, 348, 356, 375, 408, 431, 444, 456, 481, 491, 521, 530, 580, 598, 628, 633, 662, 701, 724, 743, 757, 775, 789, 805, 826, 836, 850, 856, 883, 892, 908, 913, 922, 940, 953, 964, 973, 978, 990, 1015, 1036, 1048, 1065, 1083, 1088, 1096, 1108, 1115, 1123, 1139, 1159, 1162, 1184, 1189, 1194, 1200, 1229, 1233, 1241, 1243, 1251, 1259, 1276, 1277, 1289, 1291, 1294, 1304, 1321, 1331, 1334, 1345, 1347, 1352, 1368, 1374, 1379, 1383, 1389, 1392, 1404, 1444, 1460, 1462, 1470, 1476, 1485, 1490, 1495, 1498, 1499, 1506, 1506, 1510, 1524, 1621, 1641, 3017, 3018, 3024, 3024, 3029, 3032, 3034, 3034, 3040, 3046, 3050, 3057, 3071, 3074, 3080, 3088, 3088, 3088, 3090, 3093, 3095, 3096, 3108, 3117, 3168, 3194, 3696
Zero-point energy: 1135 kJ/mol
Entropy at 298.15 K (vibrations below 60 cm^-1 counted as 60): 596.2 J/(mol K)
Rotational constants (GHz): 0.535, 0.150, 0.128

49
O[C@H](c1ccc2c(n1)CCCC2)[C@]12CCCSC[C@H]1CCC2 C19H27NOS
H -4.9293 -1.5109 -2.7346
H -2.0110 -4.6111 -2.1440
C -2.9534 -0.8264 -2.2232
C 2.4353 1.9645 1.0602
H 1.8049 2.4256 3.1115
H -0.1358 2.9486 -0.1984
H 1.2621 -1.1317 1.7732
C 3.3007 -0.2826 1.7055
S 1.3172 4.4330 1.8763
C -2.4953 -3.7313 -1.7169
H 3.5530 -1.0354 0.9576
C -0.6034 2.7058 0.7535
C -0.3826 3.8466 1.7371
H -1.6795 2.6289 0.5765
H 1.7040 -2.3712 -0.1746
H 2.4020 -0.0087 -0.7068
H -0.9342 4.7343 1.4254
H 3.8044 -0.5759 2.6251
C 1.7865 -0.1843 1.8977
H -3.1698 -3.0846 -3.6580
C 1.3142 0.9030 0.9181
H 4.4012 1.5989 1.9421
H -2.7651 -0.5603 -3.2674
C -1.4470 -2.6935 -1.4001
C -3.5770 -3.2027 -2.6502
H -0.7928 0.5723 0.9720
H 0.2636 1.2957 -1.7759
N -0.7408 -0.4029 -1.3559
C -4.0751 -1.8533 -2.1509
H 1.5690 0.1618 2.9108
C -1.6653 -1.3333 -1.6306
C -0.1031 1.3567 1.2873
C 1.3894 0.3677 -0.5441
H -3.2207 0.0989 -1.7132
C 0.4265 -0.7659 -0.8260
H -0.1741 1.3805 2.3790
H 0.0009 -4.1105 -0.6935
H -4.4141 -1.9577 -1.1165
C 0.7358 -2.0996 -0.5717
H -4.3929 -3.9224 -2.7145
C 2.2394 2.9218 2.2407
H -2.9599 -4.0575 -0.7815
H 4.2670 1.0666 0.2846
C -0.2137 -3.0629 -0.8656
H 3.2117 3.3051 2.5527
H 2.4877 2.5696 0.1562
H -0.7484 3.5649 2.7270
O 1.1802 1.4016 -1.4853
C 3.7271 1.1244 1.2292

**O[C@H](c1ccc2c(n1)CCCC2)[C@@]12CCCSC[C@@H]1CCC2, C19H27NOS**

Frequencies (harmonic, cm-1): 27, 40, 45, 60, 96, 127, 131, 160, 174, 202, 224, 238, 261, 267, 298, 303, 323, 334, 363, 372, 400, 408, 432, 446, 456, 477, 503, 523, 555, 568, 575, 606, 625, 680, 686, 720, 734, 762, 769, 787, 817, 833, 843, 854, 864, 884, 886, 919, 922, 931, 947, 951, 964, 985, 990, 994, 1012, 1018, 1028, 1060, 1088, 1091, 1098, 1103, 1107, 1108, 1142, 1159, 1160, 1174, 1189, 1195, 1200, 1223, 1233, 1242, 1243, 1250, 1275, 1277, 1291, 1292, 1296, 1304, 1318, 1320, 1329, 1340, 1347, 1350, 1355, 1360, 1374, 1380, 1383, 1391, 1393, 1402, 1444, 1460, 1464, 1466, 1476, 1485, 1487, 1488, 1496, 1498, 1502, 1506, 1510, 1513, 1621, 1642, 3012, 3018, 3019, 3024, 3028, 3028, 3031, 3034, 3039, 3047, 3049, 3050, 3066, 3072, 3078, 3079, 3087, 3089, 3089, 3093, 3095, 3095, 3098, 3106, 3169, 3205, 3685
Zero-point energy: 1135 kJ/mol
Entropy at 298.15 K (vibrations below 60 cm^-1 counted as 60): 591.7 J/(mol K)
Rotational constants (GHz): 0.592, 0.142, 0.125

49
O[C@H](c1ccc2c(n1)CCCC2)[C@@]12CCCSC[C@@H]1CCC2 C19H27NOS
H -1.1382 -3.9269 2.9624
H 2.1738 -3.2774 4.6246
C -0.0661 1.4534 0.0576
H 1.9348 0.0181 -0.5085
C 1.5669 -1.6964 3.2974
C -1.7145 -0.2379 1.0480
C -2.5263 1.9757 -3.3500
H 1.7523 -0.9602 4.0849
C 1.3799 -0.0106 -1.4467
H -1.1704 -0.5639 -1.4929
H 2.8511 2.2060 -1.4881
H 1.0035 -1.0268 -1.5698
H -2.3615 1.3917 -4.2582
C -1.0968 -3.0141 3.5642
C 0.0109 -3.1525 4.6003
H -0.8972 2.1622 0.0476
C 0.1593 2.6586 -3.4932
H 0.1082 1.8222 -4.1934
H 0.7130 3.1553 -1.5132
C 0.8025 2.2835 -2.1597
C 0.2251 1.0275 -1.4091
C -0.4275 0.2903 0.9612
H 1.8800 0.1739 -3.5473
H -0.1008 -4.0938 5.1383
N 0.5775 -0.1935 1.6889
C 1.3698 -3.0731 3.9180
H 2.4383 -1.6730 2.6434
H 2.7143 2.5051 -3.2242
C -0.8800 -1.8382 2.6446
O 1.0519 2.1297 0.5966
C -1.9312 -1.3075 1.8983
H -2.5251 0.1908 0.4766
C -1.0057 0.3602 -2.0500
H -3.5431 2.3673 -3.3922
H 3.2945 0.0007 -2.5112
H -2.0707 -2.9180 4.0469
H -3.1404 0.3521 -2.1310
S -1.4710 3.4312 -3.3983
H -2.9231 -1.7311 1.9979
C 2.2999 0.4408 -2.5737
C 2.2886 1.9515 -2.3866
H 1.4245 -3.8397 3.1402
C 0.3712 -1.2353 2.5069
C -2.3455 1.1045 -2.1195
H -2.5092 1.7173 -1.2320
H -0.0705 -2.3478 5.3359
H 0.7843 3.4210 -3.9600
H 1.4728 1.4899 1.1883
H -0.7339 0.0372 -3.0601